# Electron affinities of radicals (computed, gas phase, 298.15 K, from a machine-learned potential, ±0.5 kcal/mol)

radical: anion, electron affinity (kcal/mol)
- [NH]CC1CCC=C1c1cccs1: [NH-]CC1CCC=C1c1cccs1, 22.2
- [NH]c1ccc(C2C=CCC2)cc1: [NH-]c1ccc(C2C=CCC2)cc1, 36.8
- NCC1CCC=C1[CH]C(=O)O: NCC1CCC=C1[CH-]C(=O)O, 43.6
- [NH]c1ccc(C2=CCCC2C2CO2)cc1: [NH-]c1ccc(C2=CCCC2C2CO2)cc1, 44.1
- NCC1CCC=C1CC([O])=O: NCC1CCC=C1CC(=O)[O-], 83.3